## Bond strengths of COc1cccc(C(=O)OCC(F)(F)F)c1, computed (isolated molecules, 298.15 K, machine-learned potential, ±0.6 kcal/mol)

{"bond": "C-F", "radicals_formed": "COc1cccc(C(=O)OC[C](F)F)c1 + [F]", "bond_dissociation_enthalpy_kcal_per_mol": 126.9}
{"bond": "C-H", "radicals_formed": "COc1cc[c]c(C(=O)OCC(F)(F)F)c1 + [H]", "bond_dissociation_enthalpy_kcal_per_mol": 115.0}
{"bond": "C-H", "radicals_formed": "COc1[c]c(C(=O)OCC(F)(F)F)ccc1 + [H]", "bond_dissociation_enthalpy_kcal_per_mol": 114.0}
{"bond": "C-H", "radicals_formed": "COc1[c]ccc(C(=O)OCC(F)(F)F)c1 + [H]", "bond_dissociation_enthalpy_kcal_per_mol": 113.4}
{"bond": "C-H", "radicals_formed": "COc1c[c]cc(C(=O)OCC(F)(F)F)c1 + [H]", "bond_dissociation_enthalpy_kcal_per_mol": 113.2}
{"bond": "C-C", "radicals_formed": "COc1c[c]ccc1 + O=[C]OCC(F)(F)F", "bond_dissociation_enthalpy_kcal_per_mol": 109.8}
{"bond": "C-O", "radicals_formed": "C[O] + O=C(OCC(F)(F)F)c1c[c]ccc1", "bond_dissociation_enthalpy_kcal_per_mol": 102.7}
{"bond": "C-O", "radicals_formed": "COc1cccc([C]=O)c1 + [O]CC(F)(F)F", "bond_dissociation_enthalpy_kcal_per_mol": 100.3}
{"bond": "C-H", "radicals_formed": "COc1cccc(C(=O)O[CH]C(F)(F)F)c1 + [H]", "bond_dissociation_enthalpy_kcal_per_mol": 99.6}
{"bond": "C-H", "radicals_formed": "[CH2]Oc1cccc(C(=O)OCC(F)(F)F)c1 + [H]", "bond_dissociation_enthalpy_kcal_per_mol": 98.3}
{"bond": "C-C", "radicals_formed": "[CH2]OC(=O)c1cccc(OC)c1 + F[C](F)F", "bond_dissociation_enthalpy_kcal_per_mol": 96.3}
{"bond": "C-O", "radicals_formed": "COc1cccc(C([O])=O)c1 + [CH2]C(F)(F)F", "bond_dissociation_enthalpy_kcal_per_mol": 88.0}
{"bond": "C-O", "radicals_formed": "[CH3] + [O]c1cccc(C(=O)OCC(F)(F)F)c1", "bond_dissociation_enthalpy_kcal_per_mol": 67.5}